Proton affinities (calculated, gas phase, 298.15 K, from a machine-learned potential, ±1.9 kJ/mol)

NCc1nc(N)cs1:

ion formed: atom | proton affinity (kJ/mol)
NCc1[nH+]c(N)cs1: N | 953.3
Nc1csc(C[NH3+])n1: N | 930.8
NCc1nc([NH3+])cs1: N | 890.3

NCc1nc(S)cs1:

NCc1[nH+]c(S)cs1: N | 939.0
[NH3+]Cc1nc(S)cs1: N | 918.2
NCc1nc([SH2+])cs1: S | 805.4

Nc1csc(Br)n1:

Nc1csc(Br)[nH+]1: N | 894.5
[NH3+]c1csc(Br)n1: N | 851.9

Nc1csc(C=O)n1:

Nc1csc(C=O)[nH+]1: N | 891.0
Nc1csc(C=[OH+])n1: O | 859.1
[NH3+]c1csc(C=O)n1: N | 839.6